# Calculated conformers (isolated molecules, atoms numbered as in the SMILES, hydrogens last, machine-learned potential, ±0.004 eV)

## CS(=O)(=O)[C@@H](N)CC1CCC1

| conformer | shape | relative energy (eV) |
| --- | --- | --- |
| 1 | C1-S2-C5-N6 -73°; S2-C5-N6-H16 74°; S2-C5-C7-C8 162°; C5-C7-C8-C9 -173° | 0.000 |
| 2 | C1-S2-C5-N6 65°; S2-C5-N6-H16 52°; S2-C5-C7-C8 169°; C5-C7-C8-C9 -67° | 0.006 |
| 3 | C1-S2-C5-N6 169°; S2-C5-N6-H16 63°; S2-C5-C7-C8 168°; C5-C7-C8-C9 -175° | 0.020 |
| 4 | C1-S2-C5-N6 59°; S2-C5-N6-H16 -173°; S2-C5-C7-C8 171°; C5-C7-C8-C9 74° | 0.027 |
| 5 | C1-S2-C5-N6 -73°; S2-C5-N6-H16 76°; S2-C5-C7-C8 163°; C5-C7-C8-C9 178° | 0.033 |

## CS(=O)(=O)[C@@H](N)CCCl

| conformer | shape | relative energy (eV) |
| --- | --- | --- |
| 1 | C1-S2-C5-N6 171°; S2-C5-N6-H14 58°; S2-C5-C7-C8 173°; C5-C7-C8-Cl9 -67° | 0.000 |
| 2 | C1-S2-C5-N6 67°; S2-C5-N6-H14 -75°; S2-C5-C7-C8 175°; C5-C7-C8-Cl9 -64° | 0.027 |
| 3 | C1-S2-C5-N6 60°; S2-C5-N6-H14 71°; S2-C5-C7-C8 -173°; C5-C7-C8-Cl9 -57° | 0.040 |
| 4 | C1-S2-C5-N6 173°; S2-C5-N6-H14 -57°; S2-C5-C7-C8 177°; C5-C7-C8-Cl9 -178° | 0.060 |
| 5 | C1-S2-C5-N6 149°; S2-C5-N6-H14 68°; S2-C5-C7-C8 59°; C5-C7-C8-Cl9 59° | 0.062 |

## CS(=O)(=O)[C@@H](N)CS

| conformer | shape | relative energy (eV) |
| --- | --- | --- |
| 1 | C1-S2-C5-N6 60°; S2-C5-N6-H13 64°; S2-C5-C7-S8 178°; C5-C7-S8-H17 -74° | 0.000 |
| 2 | C1-S2-C5-N6 -61°; S2-C5-N6-H13 177°; S2-C5-C7-S8 174°; C5-C7-S8-H17 -68° | 0.004 |
| 3 | C1-S2-C5-N6 173°; S2-C5-N6-H13 -60°; S2-C5-C7-S8 171°; C5-C7-S8-H17 51° | 0.005 |
| 4 | C1-S2-C5-N6 162°; S2-C5-N6-H13 75°; S2-C5-C7-S8 -78°; C5-C7-S8-H17 65° | 0.021 |
| 5 | C1-S2-C5-N6 56°; S2-C5-N6-H13 -158°; S2-C5-C7-S8 -81°; C5-C7-S8-H17 64° | 0.021 |